## Computed enthalpies of isomers of C13H12F3NS (gas phase, 298.15 K, machine-learned potential, ±3 kJ/mol)

{"isomer": "CN(C)c1ccc(-c2ccc(C(F)(F)F)cc2)s1", "relative_enthalpy_kj_per_mol": 38.8}
{"isomer": "N[C@H](Cc1ccc(C(F)(F)F)cc1)c1cccs1", "relative_enthalpy_kj_per_mol": 0.0}